**Computed vibrations (isolated molecules, harmonic)**

NC[C@@H]1C(=O)NC(=O)[C@@H]1c1ccco1, C9H10N2O3

Vibrational wavenumbers, cm⁻¹: 44, 54, 91, 134, 138, 162, 205, 232, 272, 299, 339, 417, 440, 550, 610, 619, 628, 638, 686, 695, 750, 767, 795, 838, 851, 882, 889, 889, 899, 929, 979, 1009, 1031, 1054, 1103, 1135, 1166, 1175, 1198, 1226, 1254, 1264, 1267, 1332, 1343, 1372, 1374, 1383, 1417, 1424, 1504, 1549, 1641, 1661, 1801, 1844, 3027, 3037, 3100, 3106, 3263, 3277, 3293, 3524, 3614, 3624
Zero-point energy: 5.153 eV
Entropy at 298.15 K (vibrations below 60 cm^-1 counted as 60): 456.6 J/(mol K)
Rotational constants (GHz): 1.304, 0.552, 0.466

NC[C@@H]1C(=O)NC(=O)[C@H]1c1ccco1, C9H10N2O3

Vibrational wavenumbers, cm⁻¹: 37, 46, 79, 102, 121, 139, 218, 232, 293, 299, 334, 422, 478, 563, 596, 609, 621, 645, 656, 698, 750, 754, 807, 823, 856, 880, 896, 908, 911, 948, 962, 1003, 1030, 1089, 1106, 1129, 1182, 1188, 1197, 1204, 1240, 1272, 1292, 1327, 1349, 1358, 1377, 1383, 1420, 1424, 1506, 1553, 1653, 1665, 1800, 1844, 3030, 3060, 3069, 3090, 3260, 3270, 3294, 3510, 3598, 3623
Zero-point energy: 5.150 eV
Entropy at 298.15 K (vibrations below 60 cm^-1 counted as 60): 462.1 J/(mol K)
Rotational constants (GHz): 1.176, 0.510, 0.433

CC(=O)C[C@@H]1CCO1, C6H10O2

Vibrational wavenumbers, cm⁻¹: 45, 52, 123, 160, 182, 296, 383, 435, 516, 655, 710, 792, 828, 874, 888, 943, 983, 1012, 1020, 1069, 1101, 1130, 1172, 1200, 1229, 1250, 1269, 1303, 1326, 1365, 1389, 1414, 1468, 1480, 1486, 1504, 1539, 1766, 3033, 3042, 3051, 3055, 3101, 3104, 3112, 3116, 3164, 3165
Zero-point energy: 4.172 eV
Entropy at 298.15 K (vibrations below 60 cm^-1 counted as 60): 382.0 J/(mol K)
Rotational constants (GHz): 3.388, 1.566, 1.465

C1CCC(NC[C@@H]2CN[C@@H]3CCCCC[C@@H]3C2)CC1, C17H32N2

Vibrational wavenumbers, cm⁻¹: 25, 32, 43, 66, 107, 135, 145, 170, 208, 227, 234, 255, 283, 289, 312, 335, 357, 375, 392, 415, 427, 446, 459, 478, 486, 504, 527, 542, 582, 636, 737, 768, 794, 799, 807, 812, 840, 854, 859, 865, 900, 904, 918, 920, 928, 942, 960, 972, 987, 995, 1008, 1019, 1052, 1054, 1071, 1081, 1089, 1090, 1103, 1111, 1124, 1134, 1143, 1158, 1167, 1181, 1188, 1197, 1216, 1226, 1231, 1243, 1270, 1275, 1284, 1287, 1293, 1300, 1309, 1313, 1321, 1336, 1342, 1347, 1351, 1369, 1372, 1374, 1376, 1380, 1386, 1389, 1392, 1395, 1399, 1399, 1401, 1409, 1416, 1419, 1481, 1485, 1487, 1489, 1491, 1492, 1493, 1496, 1497, 1500, 1502, 1506, 1506, 1509, 1511, 2938, 2985, 2986, 2999, 3010, 3010, 3012, 3013, 3016, 3016, 3019, 3020, 3023, 3023, 3025, 3028, 3038, 3047, 3055, 3059, 3061, 3062, 3068, 3071, 3073, 3074, 3074, 3077, 3081, 3082, 3493, 3532
Zero-point energy: 13.041 eV
Entropy at 298.15 K (vibrations below 60 cm^-1 counted as 60): 563.5 J/(mol K)
Rotational constants (GHz): 0.768, 0.164, 0.153

CCOc1ccnc(N(C)C)n1, C8H13N3O

Vibrational wavenumbers, cm⁻¹: 54, 75, 91, 105, 116, 130, 142, 210, 249, 261, 267, 328, 394, 455, 466, 536, 566, 646, 723, 748, 799, 818, 820, 898, 961, 993, 1003, 1058, 1087, 1089, 1101, 1132, 1146, 1174, 1188, 1242, 1270, 1298, 1301, 1340, 1379, 1399, 1430, 1443, 1451, 1490, 1492, 1495, 1497, 1507, 1513, 1515, 1530, 1574, 1618, 1640, 3004, 3009, 3052, 3059, 3100, 3102, 3102, 3132, 3141, 3168, 3172, 3174, 3239
Zero-point energy: 5.747 eV
Entropy at 298.15 K (vibrations below 60 cm^-1 counted as 60): 465.6 J/(mol K)
Rotational constants (GHz): 1.620, 0.606, 0.446

NCC/C=C/C=O, C5H9NO

Vibrational wavenumbers, cm⁻¹: 51, 125, 142, 168, 237, 269, 367, 432, 477, 567, 806, 835, 898, 912, 996, 1006, 1026, 1100, 1121, 1162, 1176, 1210, 1298, 1319, 1341, 1364, 1421, 1427, 1481, 1522, 1659, 1693, 1752, 2915, 2975, 3040, 3086, 3102, 3121, 3185, 3508, 3595
Zero-point energy: 3.713 eV
Entropy at 298.15 K (vibrations below 60 cm^-1 counted as 60): 370.5 J/(mol K)
Rotational constants (GHz): 6.749, 1.088, 0.999